**Heats of reaction (calculated, gas phase, 298.15 K, ±0.7 kcal/mol)**

reaction                                                                     type                                             reaction enthalpy (kcal/mol)  ΔG (kcal/mol)  log10 K
CC(C)(C)c1cc(C#N)no1 + ClCl = CC(C)(CCl)c1cc(C#N)no1 + Cl                    chlorination of a saturated carbon               -27.4                         -26.8          19.7
CC(C)(C)c1cc(C#N)no1 + ClCl = CC(C)(C)c1onc(C#N)c1Cl + Cl                    chlorination of the aromatic ring                -22.4                         -21.8          15.9
CC(C)(C)c1cc(C#N)no1 + O[N+](=O)[O-] = CC(C)(C)c1onc(C#N)c1[N+](=O)[O-] + O  nitration of the aromatic ring with nitric acid  -18.2                         -16.3          11.9
CC(C)(C)c1cc(C#N)no1 + C = CC(C)C + Cc1cc(C#N)no1                            exchange of groups with methane                  4.8                           2.6            -1.9